Calculated conformers of NCC1C=CNC=C1 (gas phase, atoms numbered as in the SMILES, hydrogens last, from a machine-learned potential, ±0.1 kcal/mol)

{"conformer": "1", "shape": "H9-N1-C2-C3 58°; N1-C2-C3-C4 61°", "relative_energy_kcal_per_mol": 0.00}
{"conformer": "2", "shape": "H9-N1-C2-C3 57°; N1-C2-C3-C4 -177°", "relative_energy_kcal_per_mol": 1.57}
{"conformer": "3", "shape": "H9-N1-C2-C3 175°; N1-C2-C3-C4 61°", "relative_energy_kcal_per_mol": 2.13}
{"conformer": "4", "shape": "H9-N1-C2-C3 174°; N1-C2-C3-C4 171°", "relative_energy_kcal_per_mol": 2.16}